**Geometry, calculated (gas phase, Å, at the energy minimum)**

46
C16H25N3O2
C 1.2091 3.0114 -2.8103
C -0.3666 2.8340 0.5719
H -2.1844 -4.7572 0.1519
C 2.5243 2.0130 -1.1430
C -0.0013 -0.8695 2.9893
C 1.4082 1.9303 -1.9785
C -0.7356 0.9948 -1.0055
H -2.3808 -0.0432 -0.1252
H -0.6158 -0.2930 3.6761
H -1.0614 -3.6923 2.0863
C 0.4863 0.7517 -1.9094
C -0.0736 3.2046 2.0042
C 0.0121 -1.5284 0.6994
H -1.3309 1.7847 -1.4673
H -2.6419 -2.3582 0.5103
H 0.9366 -0.3341 2.8056
O -0.7464 -1.0141 1.7957
N -0.3591 1.4960 0.3073
H 2.7585 1.2050 -0.4602
C -1.6077 -0.2550 -0.8668
H 0.3668 3.0631 -3.4866
H -2.6142 -2.7095 -1.2102
H -0.8145 -4.3722 -0.8752
H -2.1246 -0.4090 -1.8172
H -0.0151 -4.9255 1.3988
H 0.8368 -0.8289 0.5070
H -0.6889 4.0557 2.2804
H -0.2440 2.3819 2.6966
C -0.9229 -1.5809 -0.5105
H 0.2276 -1.8332 3.4461
H -0.4763 0.8609 1.0826
H 1.2911 -2.8544 1.8290
H -0.2945 -1.8849 -1.3549
C -1.3907 -4.0273 -0.0109
N 3.1683 4.0780 -1.9126
H 1.0488 -0.1088 -1.5463
C 2.1241 4.0569 -2.7375
H 2.0241 4.9321 -3.3639
C -1.9916 -2.6601 -0.3146
H 0.9711 3.5061 2.0703
H 0.1213 0.5031 -2.9085
C 0.6061 -2.9047 0.9823
N 3.3685 3.0389 -1.1025
H 1.2128 -3.1783 0.1142
O -0.5464 3.6757 -0.2914
C -0.4734 -3.9556 1.2034
SMILES: CO[C@H]1CCCC[C@H]1C[C@H](Cc1ccnnc1)NC(C)=O

46
C16H25N3O2
H -0.7250 0.1214 2.7380
H -0.9212 5.1697 1.4400
H -0.6140 1.9008 1.4258
H -1.5271 1.9767 -3.5674
N 0.0540 -0.5008 -5.2247
H 2.9630 -4.3305 0.6519
H -2.5586 4.6013 1.7306
C -0.3659 -2.5143 1.8970
H 0.2350 2.7460 -1.7287
C 0.3265 1.6746 -1.5517
H 1.2913 1.4893 -1.0785
H -1.5600 -0.3157 0.5983
N 1.0458 -0.7493 -4.3714
H 1.9657 -0.3129 -2.6091
C -1.5288 4.2806 1.5944
O -1.8511 3.8207 -0.7313
H -1.3979 -2.2046 1.7147
H -1.0582 -0.7981 -1.0017
C 0.2279 0.9481 -2.8590
H -1.5960 0.6086 -5.6696
C 0.5686 -0.7193 0.3711
H -1.1880 3.7648 2.4899
H 2.1330 -0.4096 1.7879
C 0.1899 -1.7847 3.1160
O 1.7927 -2.6940 0.7712
H -1.7468 1.4086 -1.1706
C -0.8199 1.2736 -0.6092
H 1.1881 -2.1687 3.3376
C 0.4587 -2.2208 0.6446
H -0.4342 -1.9842 3.9877
H 0.7255 0.2205 3.7202
C -0.8268 0.4529 -4.9261
N -0.9099 2.1927 0.5132
C -0.7710 -0.1831 -0.1449
H 1.3021 -0.6245 -0.4316
H -0.0043 -2.7100 -0.2232
C 1.1254 -0.0521 -3.2407
H 1.4176 -4.4777 -0.2116
C -0.7891 1.2084 -3.7588
C 1.9029 -4.0974 0.6925
C 1.1300 -0.0172 1.6122
H -0.4001 -3.5897 2.0743
C -1.4535 3.4265 0.3541
H 1.4672 -4.5954 1.5620
H 1.2501 1.0521 1.4272
C 0.2865 -0.2830 2.8577
SMILES: CO[C@H]1CCCC[C@@H]1C[C@H](Cc1ccnnc1)NC(C)=O